Calculated bonds broken and formed (isolated molecules, 298.15 K, bond dissociation enthalpies in kcal/mol, ±0.5 kcal/mol)

C#CCC=CCCC + C (methane) → C#CCC=CCC + CC (ethane); broken C-C in C#CCC=CCCC 74.4, C-H in C (methane) 104.7; formed C-C in C#CCC=CCC 75.3, C-H in CC (ethane) 101.0; ΔH 179.1 - 176.3 = 2.8 kcal/mol

C#CCC=CCCN + BrBr (bromine) → Br (hydrogen bromide) + C#CCC=CCC(N)Br; broken H-C in C#CCC=CCCN 91.8, Br-Br in BrBr (bromine) 46.0; formed H-Br in Br (hydrogen bromide) 87.2, C-Br in C#CCC=CCC(N)Br 67.8; ΔH 137.8 - 155.0 = -17.2 kcal/mol

C#CCC=CO[N+](=O)[O-] + [H][H] (hydrogen) → CC=CO[N+](=O)[O-] + C#C (acetylene); broken C-C in C#CCC=CO[N+](=O)[O-] 108.8, H-H in [H][H] (hydrogen) 104.1; formed C-H in CC=CO[N+](=O)[O-] 86.7, C-H in C#C (acetylene) 133.2; ΔH 212.9 - 219.9 = -7.0 kcal/mol